Conformers, calculated (gas phase, atoms numbered as in the SMILES, hydrogens last, ±0.1 kcal/mol)

**O=C(CO)OCF**

conformer	shape	relative energy (kcal/mol)
1	O1-C2-C3-O4 -3°; C2-C3-O4-H10 5°; O1-C2-O5-C6 -4°; C2-O5-C6-F7 -83°; hydrogen bond O4-H···O1 2.11 Å	0.00
2	O1-C2-C3-O4 1°; C2-C3-O4-H10 -1°; O1-C2-O5-C6 0°; C2-O5-C6-F7 -178°; hydrogen bond O4-H···O1 2.09 Å	1.59
3	O1-C2-C3-O4 -159°; C2-C3-O4-H10 -47°; O1-C2-O5-C6 -3°; C2-O5-C6-F7 -85°	2.40
4	O1-C2-C3-O4 155°; C2-C3-O4-H10 47°; O1-C2-O5-C6 0°; C2-O5-C6-F7 178°	3.91
5	O1-C2-C3-O4 0°; C2-C3-O4-H10 178°; O1-C2-O5-C6 0°; C2-O5-C6-F7 180°	5.95

**O=C(CO)OCOc1ccccc1**

conformer	shape	relative energy (kcal/mol)
1	O1-C2-C3-O4 -3°; C2-C3-O4-H16 5°; O1-C2-O5-C6 -6°; C2-O5-C6-O7 -81°; O5-C6-O7-C8 -74°; hydrogen bond O4-H···O1 2.10 Å	0.00
2	O1-C2-C3-O4 -2°; C2-C3-O4-H16 3°; O1-C2-O5-C6 -1°; C2-O5-C6-O7 -180°; O5-C6-O7-C8 -78°; hydrogen bond O4-H···O1 2.09 Å	1.00
3	O1-C2-C3-O4 -2°; C2-C3-O4-H16 1°; O1-C2-O5-C6 -3°; C2-O5-C6-O7 -154°; O5-C6-O7-C8 76°; hydrogen bond O4-H···O1 2.09 Å	1.05
4	O1-C2-C3-O4 0°; C2-C3-O4-H16 1°; O1-C2-O5-C6 -2°; C2-O5-C6-O7 -174°; O5-C6-O7-C8 74°; hydrogen bond O4-H···O1 2.08 Å	2.31
5	O1-C2-C3-O4 -163°; C2-C3-O4-H16 -45°; O1-C2-O5-C6 -6°; C2-O5-C6-O7 -84°; O5-C6-O7-C8 -72°	2.63

**O=C(CO)OCS**

conformer	shape	relative energy (kcal/mol)
1	O1-C2-C3-O4 4°; C2-C3-O4-H10 -5°; O1-C2-O5-C6 2°; C2-O5-C6-S7 77°; O5-C6-S7-H13 -80°; hydrogen bond O4-H···O1 2.09 Å	0.00
2	O1-C2-C3-O4 -2°; C2-C3-O4-H10 2°; O1-C2-O5-C6 0°; C2-O5-C6-S7 -177°; O5-C6-S7-H13 -75°; hydrogen bond O4-H···O1 2.09 Å	2.20
3	O1-C2-C3-O4 -161°; C2-C3-O4-H10 -42°; O1-C2-O5-C6 -1°; C2-O5-C6-S7 -78°; O5-C6-S7-H13 79°	2.28
4	O1-C2-C3-O4 -160°; C2-C3-O4-H10 -42°; O1-C2-O5-C6 1°; C2-O5-C6-S7 -175°; O5-C6-S7-H13 -75°	4.40
5	O1-C2-C3-O4 156°; C2-C3-O4-H10 39°; O1-C2-O5-C6 -1°; C2-O5-C6-S7 -178°; O5-C6-S7-H13 -77°	4.56

**O=C(COC(F)(F)F)OCc1ccc(Cl)cc1**

conformer	shape	relative energy (kcal/mol)
1	O1-C2-C3-O4 -6°; C2-C3-O4-C5 -94°; C3-O4-C5-F6 53°; O1-C2-O9-C10 -3°; C2-O9-C10-C11 -86°	0.00
2	O1-C2-C3-O4 -1°; C2-C3-O4-C5 96°; C3-O4-C5-F6 68°; O1-C2-O9-C10 -2°; C2-O9-C10-C11 -87°	0.01
3	O1-C2-C3-O4 164°; C2-C3-O4-C5 -88°; C3-O4-C5-F6 174°; O1-C2-O9-C10 -6°; C2-O9-C10-C11 -82°	0.03
4	O1-C2-C3-O4 -166°; C2-C3-O4-C5 90°; C3-O4-C5-F6 -52°; O1-C2-O9-C10 -1°; C2-O9-C10-C11 -83°	0.14
5	O1-C2-C3-O4 10°; C2-C3-O4-C5 -178°; C3-O4-C5-F6 -59°; O1-C2-O9-C10 4°; C2-O9-C10-C11 85°	0.26

**O=C(COO)OCCl**

conformer	shape	relative energy (kcal/mol)
1	O1-C2-C3-O4 7°; C2-C3-O4-O5 -69°; C3-O4-O5-H11 86°; O1-C2-O6-C7 0°; C2-O6-C7-Cl8 179°; hydrogen bond O5-H···O1 2.18 Å	0.00
2	O1-C2-C3-O4 179°; C2-C3-O4-O5 -71°; C3-O4-O5-H11 97°; O1-C2-O6-C7 -1°; C2-O6-C7-Cl8 -167°	1.36
3	O1-C2-C3-O4 -156°; C2-C3-O4-O5 64°; C3-O4-O5-H11 115°; O1-C2-O6-C7 0°; C2-O6-C7-Cl8 -85°	1.56
4	O1-C2-C3-O4 158°; C2-C3-O4-O5 -63°; C3-O4-O5-H11 -114°; O1-C2-O6-C7 -3°; C2-O6-C7-Cl8 -84°	2.05

**O=C(COS(=O)(=O)O)OCF**

conformer	shape	relative energy (kcal/mol)
1	O1-C2-C3-O4 4°; C2-C3-O4-S5 -70°; C3-O4-S5-O6 -146°; O4-S5-O8-H14 -55°; O1-C2-O9-C10 -1°; hydrogen bond O8-H···O1 1.82 Å	0.00
2	O1-C2-C3-O4 -12°; C2-C3-O4-S5 74°; C3-O4-S5-O6 15°; O4-S5-O8-H14 55°; O1-C2-O9-C10 -4°; hydrogen bond O8-H···O1 1.82 Å	0.37
3	O1-C2-C3-O4 -8°; C2-C3-O4-S5 72°; C3-O4-S5-O6 14°; O4-S5-O8-H14 55°; O1-C2-O9-C10 -2°; hydrogen bond O8-H···O1 1.81 Å	1.59
4	O1-C2-C3-O4 10°; C2-C3-O4-S5 -95°; C3-O4-S5-O6 176°; O4-S5-O8-H14 43°; O1-C2-O9-C10 -2°; hydrogen bond O8-H···O1 2.08 Å	2.83